Conformers, calculated (gas phase, atoms numbered as in the SMILES, hydrogens last, ±0.1 kcal/mol)

**CP(C)c1snnc1Oc1c(N)nnc(CN)c1F**

conformer  shape                                                                                                 relative energy (kcal/mol)
1          C1-P2-C4-S5 121°; N7-C8-O9-C10 -39°; C8-O9-C10-C11 137°; C10-C11-N12-H26 -25°; N14-C15-C16-N17 -11°   0.00
2          C1-P2-C4-S5 -112°; N7-C8-O9-C10 21°; C8-O9-C10-C11 -126°; C10-C11-N12-H26 -165°; N14-C15-C16-N17 13°  0.20
3          C1-P2-C4-S5 9°; N7-C8-O9-C10 -22°; C8-O9-C10-C11 128°; C10-C11-N12-H26 25°; N14-C15-C16-N17 98°       0.49
4          C1-P2-C4-S5 132°; N7-C8-O9-C10 21°; C8-O9-C10-C11 -126°; C10-C11-N12-H26 -165°; N14-C15-C16-N17 106°  0.50
5          C1-P2-C4-S5 14°; N7-C8-O9-C10 -22°; C8-O9-C10-C11 82°; C10-C11-N12-H26 -172°; N14-C15-C16-N17 -1°     0.52

**CP(C)c1snnc1S(C)(=O)=O**

conformer  shape                                relative energy (kcal/mol)
1          C1-P2-C4-S5 117°; N7-C8-S9-C10 46°   0.00
2          C1-P2-C4-S5 -1°; N7-C8-S9-C10 38°    0.84
3          C1-P2-C4-S5 -112°; N7-C8-S9-C10 18°  1.64

**CP(C)n1c(C(=O)Nc2ncn[nH]2)ccc1S(N)(=O)=O**

conformer  shape                                                                                                                             relative energy (kcal/mol)
1          C1-P2-N4-C5 82°; N4-C5-C6-O7 -28°; C5-C6-N8-C9 173°; C6-N8-C9-N10 -179°; C15-C16-S17-N18 115°; hydrogen bond N13-H···O7 2.13 Å    0.00
2          C1-P2-N4-C5 -26°; N4-C5-C6-O7 -30°; C5-C6-N8-C9 173°; C6-N8-C9-N10 -180°; C15-C16-S17-N18 113°; hydrogen bond N13-H···O7 2.13 Å   1.00
3          C1-P2-N4-C5 -41°; N4-C5-C6-O7 -30°; C5-C6-N8-C9 174°; C6-N8-C9-N10 -180°; C15-C16-S17-N18 -128°; hydrogen bond N13-H···O7 2.12 Å  2.44
4          C1-P2-N4-C5 146°; N4-C5-C6-O7 33°; C5-C6-N8-C9 -174°; C6-N8-C9-N10 178°; C15-C16-S17-N18 18°; hydrogen bond N13-H···O7 2.12 Å     4.17

**CP(C)n1c(OC(F)(F)F)nc(CCl)c1Cl**

conformer  shape                                                                         relative energy (kcal/mol)
1          C1-P2-N4-C5 51°; N4-C5-O6-C7 -179°; C5-O6-C7-F8 -62°; N11-C12-C13-Cl14 81°    0.00
2          C1-P2-N4-C5 -131°; N4-C5-O6-C7 -104°; C5-O6-C7-F8 -71°; N11-C12-C13-Cl14 86°  1.25
3          C1-P2-N4-C5 -127°; N4-C5-O6-C7 174°; C5-O6-C7-F8 -59°; N11-C12-C13-Cl14 85°   1.28

**CP(C)n1cc(C(=O)C2COC2)c(F)n1**

conformer  shape                                                   relative energy (kcal/mol)
1          C1-P2-N4-C5 128°; C5-C6-C7-O8 1°; C6-C7-C9-C10 -168°    0.00
2          C1-P2-N4-C5 -127°; C5-C6-C7-O8 -178°; C6-C7-C9-C10 48°  1.82
3          C1-P2-N4-C5 -131°; C5-C6-C7-O8 179°; C6-C7-C9-C10 73°   2.11

**CP(C)n1cc(/C=N/[C@@H]2COC[C@@H]2CN)nc1CN**

conformer  shape                                                                                                                             relative energy (kcal/mol)
1          C1-P2-N4-C5 32°; C5-C6-C7-N8 -3°; C7-N8-C9-C10 -125°; C12-C13-C14-N15 180°; C13-C14-N15-H36 -172°                                 0.00
2          C1-P2-N4-C5 30°; C5-C6-C7-N8 0°; C7-N8-C9-C10 -115°; C12-C13-C14-N15 172°; C13-C14-N15-H36 -60°; hydrogen bond N15-H···N8 2.23 Å  0.34
3          C1-P2-N4-C5 51°; C5-C6-C7-N8 -3°; C7-N8-C9-C10 -126°; C12-C13-C14-N15 179°; C13-C14-N15-H36 -172°                                 0.80
4          C1-P2-N4-C5 47°; C5-C6-C7-N8 -5°; C7-N8-C9-C10 18°; C12-C13-C14-N15 -171°; C13-C14-N15-H36 -57°                                   3.37
5          C1-P2-N4-C5 51°; C5-C6-C7-N8 2°; C7-N8-C9-C10 16°; C12-C13-C14-N15 -52°; C13-C14-N15-H36 -53°; hydrogen bond N15-H···N8 2.24 Å    3.63